## Bond dissociation enthalpies, computed (gas phase, 298.15 K, some bonds left out, ±1.9 kJ/mol)

### CS(=O)C1C=CNC=C1

{"bond": "C-H", "radicals_formed": "CS(=O)C1[C]=CNC=C1 + [H] (hydrogen atom)", "bond_dissociation_enthalpy_kj_per_mol": 478.5}
{"bond": "C-H", "radicals_formed": "CS(=O)C1C=[C]NC=C1 + [H] (hydrogen atom)", "bond_dissociation_enthalpy_kj_per_mol": 475.4}
{"bond": "C-H", "radicals_formed": "CS(=O)[C]1C=CNC=C1 + [H] (hydrogen atom)", "bond_dissociation_enthalpy_kj_per_mol": 310.4}
{"bond": "C-S", "radicals_formed": "[CH3] (methyl radical) + O=[S]C1C=CNC=C1", "bond_dissociation_enthalpy_kj_per_mol": 232.9}
{"bond": "C-S", "radicals_formed": "C[S]=O + [CH]1C=CNC=C1", "bond_dissociation_enthalpy_kj_per_mol": 125.4}

### C=CCC=CCO

{"bond": "C-H", "radicals_formed": "[CH]=CCC=CCO + [H] (hydrogen atom)", "bond_dissociation_enthalpy_kj_per_mol": 465.4}
{"bond": "C-H", "radicals_formed": "C=CCC=[C]CO + [H] (hydrogen atom)", "bond_dissociation_enthalpy_kj_per_mol": 459.9}
{"bond": "C-H", "radicals_formed": "C=CC[C]=CCO + [H] (hydrogen atom)", "bond_dissociation_enthalpy_kj_per_mol": 454.4}
{"bond": "C-H", "radicals_formed": "C=[C]CC=CCO + [H] (hydrogen atom)", "bond_dissociation_enthalpy_kj_per_mol": 452.3}
{"bond": "O-H", "radicals_formed": "C=CCC=CC[O] + [H] (hydrogen atom)", "bond_dissociation_enthalpy_kj_per_mol": 442.1}
{"bond": "C-C", "radicals_formed": "[CH]=CCC=C + [CH2]O", "bond_dissociation_enthalpy_kj_per_mol": 409.8}
{"bond": "C-C", "radicals_formed": "[CH2]C=C (allyl radical) + [CH]=CCO", "bond_dissociation_enthalpy_kj_per_mol": 361.7}
{"bond": "C-C", "radicals_formed": "[CH]=C (vinyl radical) + [CH2]C=CCO", "bond_dissociation_enthalpy_kj_per_mol": 358.9}
{"bond": "C-H", "radicals_formed": "C=CCC=C[CH]O + [H] (hydrogen atom)", "bond_dissociation_enthalpy_kj_per_mol": 336.5}
{"bond": "C-O", "radicals_formed": "[CH2]C=CCC=C + [OH] (hydroxyl radical)", "bond_dissociation_enthalpy_kj_per_mol": 332.0}
{"bond": "C-H", "radicals_formed": "C=C[CH]C=CCO + [H] (hydrogen atom)", "bond_dissociation_enthalpy_kj_per_mol": 323.7}

### N#CCC(=O)NCO

{"bond": "C-C", "radicals_formed": "[C]#N + [CH2]C(=O)NCO", "bond_dissociation_enthalpy_kj_per_mol": 483.7}
{"bond": "N-H", "radicals_formed": "N#CCC(=O)[N]CO + [H] (hydrogen atom)", "bond_dissociation_enthalpy_kj_per_mol": 465.9}
{"bond": "O-H", "radicals_formed": "N#CCC(=O)NC[O] + [H] (hydrogen atom)", "bond_dissociation_enthalpy_kj_per_mol": 451.0}
{"bond": "C-N", "radicals_formed": "N#CC[C]=O + [NH]CO", "bond_dissociation_enthalpy_kj_per_mol": 423.8}
{"bond": "C-N", "radicals_formed": "N#CCC([NH])=O + [CH2]O", "bond_dissociation_enthalpy_kj_per_mol": 422.1}
{"bond": "C-H", "radicals_formed": "N#CCC(=O)N[CH]O + [H] (hydrogen atom)", "bond_dissociation_enthalpy_kj_per_mol": 402.5}
{"bond": "C-O", "radicals_formed": "[CH2]NC(=O)CC#N + [OH] (hydroxyl radical)", "bond_dissociation_enthalpy_kj_per_mol": 386.9}
{"bond": "C-H", "radicals_formed": "N#C[CH]C(=O)NCO + [H] (hydrogen atom)", "bond_dissociation_enthalpy_kj_per_mol": 383.3}
{"bond": "C-C", "radicals_formed": "[CH2]C#N + O=[C]NCO", "bond_dissociation_enthalpy_kj_per_mol": 339.1}

### CC(C)(N)CCl

{"bond": "C-H", "radicals_formed": "[CH2]C(C)(N)CCl + [H] (hydrogen atom)", "bond_dissociation_enthalpy_kj_per_mol": 428.7}
{"bond": "N-H", "radicals_formed": "CC(C)([NH])CCl + [H] (hydrogen atom)", "bond_dissociation_enthalpy_kj_per_mol": 425.0}
{"bond": "C-H", "radicals_formed": "CC(C)(N)[CH]Cl + [H] (hydrogen atom)", "bond_dissociation_enthalpy_kj_per_mol": 410.8}
{"bond": "C-Cl", "radicals_formed": "[CH2]C(C)(C)N + [Cl] (chlorine atom)", "bond_dissociation_enthalpy_kj_per_mol": 359.3}
{"bond": "C-N", "radicals_formed": "C[C](C)CCl + [NH2] (amino radical)", "bond_dissociation_enthalpy_kj_per_mol": 353.2}
{"bond": "C-C", "radicals_formed": "C[C](C)N + [CH2]Cl", "bond_dissociation_enthalpy_kj_per_mol": 343.7}
{"bond": "C-C", "radicals_formed": "[CH3] (methyl radical) + C[C](N)CCl", "bond_dissociation_enthalpy_kj_per_mol": 334.5}

### CN(C)C(C)(C)CN

{"bond": "C-H", "radicals_formed": "[CH2]C(C)(CN)N(C)C + [H] (hydrogen atom)", "bond_dissociation_enthalpy_kj_per_mol": 426.0}
{"bond": "N-H", "radicals_formed": "CN(C)C(C)(C)C[NH] + [H] (hydrogen atom)", "bond_dissociation_enthalpy_kj_per_mol": 416.7}
{"bond": "C-H", "radicals_formed": "[CH2]N(C)C(C)(C)CN + [H] (hydrogen atom)", "bond_dissociation_enthalpy_kj_per_mol": 381.9}
{"bond": "C-H", "radicals_formed": "CN(C)C(C)(C)[CH]N + [H] (hydrogen atom)", "bond_dissociation_enthalpy_kj_per_mol": 377.6}
{"bond": "C-N", "radicals_formed": "[CH2]C(C)(C)N(C)C + [NH2] (amino radical)", "bond_dissociation_enthalpy_kj_per_mol": 361.1}
{"bond": "C-C", "radicals_formed": "C[C](CN)N(C)C + [CH3] (methyl radical)", "bond_dissociation_enthalpy_kj_per_mol": 339.8}
{"bond": "C-N", "radicals_formed": "[CH3] (methyl radical) + C[N]C(C)(C)CN", "bond_dissociation_enthalpy_kj_per_mol": 317.2}
{"bond": "C-N", "radicals_formed": "C[N]C + C[C](C)CN", "bond_dissociation_enthalpy_kj_per_mol": 316.5}
{"bond": "C-C", "radicals_formed": "C[C](C)N(C)C + [CH2]N", "bond_dissociation_enthalpy_kj_per_mol": 308.6}

### C=Cc1nc(F)cs1

{"bond": "C-F", "radicals_formed": "C=Cc1n[c]cs1 + [F] (fluorine atom)", "bond_dissociation_enthalpy_kj_per_mol": 532.6}
{"bond": "C-H", "radicals_formed": "C=Cc1nc(F)[c]s1 + [H] (hydrogen atom)", "bond_dissociation_enthalpy_kj_per_mol": 504.5}
{"bond": "C-C", "radicals_formed": "[CH]=C (vinyl radical) + Fc1cs[c]n1", "bond_dissociation_enthalpy_kj_per_mol": 495.2}
{"bond": "C-H", "radicals_formed": "[CH]=Cc1nc(F)cs1 + [H] (hydrogen atom)", "bond_dissociation_enthalpy_kj_per_mol": 467.0}
{"bond": "C-H", "radicals_formed": "C=[C]c1nc(F)cs1 + [H] (hydrogen atom)", "bond_dissociation_enthalpy_kj_per_mol": 432.4}

### CSC(C)Br

{"bond": "C-H", "radicals_formed": "[CH2]C(Br)SC + [H] (hydrogen atom)", "bond_dissociation_enthalpy_kj_per_mol": 418.5}
{"bond": "C-H", "radicals_formed": "[CH2]SC(C)Br + [H] (hydrogen atom)", "bond_dissociation_enthalpy_kj_per_mol": 398.5}
{"bond": "C-H", "radicals_formed": "CS[C](C)Br + [H] (hydrogen atom)", "bond_dissociation_enthalpy_kj_per_mol": 386.4}
{"bond": "C-C", "radicals_formed": "CS[CH]Br + [CH3] (methyl radical)", "bond_dissociation_enthalpy_kj_per_mol": 352.2}
{"bond": "C-S", "radicals_formed": "[CH3] (methyl radical) + CC([S])Br", "bond_dissociation_enthalpy_kj_per_mol": 317.6}
{"bond": "C-S", "radicals_formed": "C[S] + C[CH]Br", "bond_dissociation_enthalpy_kj_per_mol": 300.3}
{"bond": "C-Br", "radicals_formed": "C[CH]SC + [Br] (bromine atom)", "bond_dissociation_enthalpy_kj_per_mol": 269.1}